Electron affinities of radicals, calculated (isolated molecules, 298.15 K, from a machine-learned potential, ±0.5 kcal/mol):

radical: anion | electron affinity (kcal/mol)
CC(C)(CN)C([O])=O: CC(C)(CN)C(=O)[O-] | 82.0